Reaction energies, computed (isolated molecules, 298.15 K, ±0.6 kcal/mol)

reaction,ΔH (kcal/mol)
CSCCCCC#N + methane (C) -> CCCCC#N + dimethyl sulfide (CSC),3.5
CSCCCCC#N + water (O) -> CSCCCCC(N)=O,-16.6
CSCCCCC#N + chlorine (ClCl) -> CSCC(Cl)CCC#N + hydrogen chloride (Cl),-29.9
CSCCCCC#N + methane (C) -> CCCC#N + CCSC,3.1
CSCCCCC(C)C + methane (C) -> CCCC(C)C + CCSC,2.9
CSCCCCC(C)C + methane (C) -> ethane (CC) + CCCCCCSC,4.0
CSCCCCC(C)C + chlorine (ClCl) -> CSCCCCC(C)(C)Cl + hydrogen chloride (Cl),-33.8
CSCCCCC(C)C + hydrogen peroxide (OO) -> CC(C)CCCCS(C)=O + water (O),-53.0
CSCCCCC(N)=O + water (O) -> CSCCCCC(=O)O + ammonia (N),0.6
CSCCCCC(N)=O + methane (C) -> CCC(N)=O + CCCSC,3.3
CSCCCCC(N)=O + chlorine (ClCl) -> CSCCC(Cl)CC(N)=O + hydrogen chloride (Cl),-31.4
CSCCCCC(N)=O + hydrogen peroxide (OO) -> CS(=O)CCCCC(N)=O + water (O),-55.2
CSCCCCC=O + hydrogen ([H][H]) -> CSCCCCCO,-15.5
CSCCCCC=O + hydrogen cyanide (C#N) -> CSCCCCC(O)C#N,-12.6
CSCCCCC=O + chlorine (ClCl) -> CSC(Cl)CCCC=O + hydrogen chloride (Cl),-29.8
CSCCCCC=O + water (O) -> CSCCCCC(O)O,-5.9
CSCCCCCl -> C=CCCSC + hydrogen chloride (Cl),15.4
CSCCCCCl + chlorine (ClCl) -> CSCC(Cl)CCCl + hydrogen chloride (Cl),-30.5
CSCCCCCl + chlorine (ClCl) -> CSCCC(Cl)CCl + hydrogen chloride (Cl),-30.0
CSCCCCCl + methane (C) -> CCCSC + chloroethane (CCCl),3.2
CSCCCCN(C)C + chlorine (ClCl) -> CSCCCC(Cl)N(C)C + hydrogen chloride (Cl),-36.7
CSCCCCN(C)C + hydrogen peroxide (OO) -> CN(C)CCCCS(C)=O + water (O),-52.7
CSCCCCN(C)C + methane (C) -> CCCCN(C)C + dimethyl sulfide (CSC),4.0
CSCCCCN(C)C + methane (C) -> CCCN(C)C + CCSC,3.6